**Enthalpies of isomers, computed (isolated molecules, 298.15 K)**

**C14H17NO2 (±1.1 kJ/mol)**

| isomer | relative enthalpy (kJ/mol) |
| --- | --- |
| CC(=O)C[C@@H]1CC[C@H](c2ccc(N)cc2)C1=O | 3.3 |
| CC(=O)C[C@@H]1CC[C@@H](c2ccc(N)cc2)C1=O | 0.0 |

**C12H12O (±2 kJ/mol)**

| isomer | relative enthalpy (kJ/mol) |
| --- | --- |
| C#CC/C(=C\c1ccco1)C1CC1 | 360.2 |
| C#CCOc1cccc(C2CC2)c1 | 300.9 |
| CC#C/C=C/OCc1ccccc1 | 242.4 |
| C#C/C(C)=C\c1ccc(OC)cc1 | 239.4 |
| CC#C/C(C)=C/Oc1ccccc1 | 224.3 |
| CC#C/C=C(\O)Cc1ccccc1 | 168.9 |
| Cc1ccc(C2=C[C@@H](C=O)C2)cc1 | 141.1 |
| C=CCCC(=C=O)c1ccccc1 | 138.5 |
| O=C/C=C/C=C/Cc1ccccc1 | 107.6 |
| CC(=O)/C=C/C=C/c1ccccc1 | 73.6 |
| C=Cc1ccc2cc(CC)oc2c1 | 54.1 |
| COc1ccc2cccc(C)c2c1 | 0.0 |

**C15H18O2 (±3 kJ/mol)**

| isomer | relative enthalpy (kJ/mol) |
| --- | --- |
| C=C[C@@H](O/C=C\Oc1ccccc1)C1CCC1 | 396.4 |
| C=CCC(=C)CO/C=C\c1ccc(OC)cc1 | 364.5 |
| C=C[C@@H](OC/C=C/Cc1ccccc1)C(C)=O | 287.1 |
| C=CO[C@@H](/C=C/Cc1ccccc1)CC(C)=O | 262.6 |
| O=C(/C=C/[C@@H](O)C1CCC1)Cc1ccccc1 | 258.3 |
| CC(=O)c1cc2c(c3c1CCCC3)OCCC2 | 89.9 |
| O=C(O)[C@@H]1CCC[C@H]2CCc3ccccc3[C@H]21 | 0.0 |

**C9H11NO3 (±1 kJ/mol)**

| isomer | relative enthalpy (kJ/mol) |
| --- | --- |
| C#CC/C(O)=C\C(=O)CNC(C)=O | 31.8 |
| C#CC/C(O)=C/C(=O)CNC(C)=O | 0.0 |

**C11H13ClN6O3 (±1.3 kJ/mol)**

| isomer | relative enthalpy (kJ/mol) |
| --- | --- |
| N#C[C@@H]1OCN(C(=O)NC2CC2)[C@@H]1COc1nn[nH]c1Cl | 14.3 |
| N#C[C@@H]1OCN(C(=O)NC2CC2)[C@H]1COc1nn[nH]c1Cl | 0.0 |

**C4H7F2NO (±0.8 kJ/mol)**

| isomer | relative enthalpy (kJ/mol) |
| --- | --- |
| OC[N@@]1C[C@H]1C(F)F | 12.7 |
| OC[N@@]1C[C@@H]1C(F)F | 0.0 |

**C7H14OS (±0.8 kJ/mol)**

| isomer | relative enthalpy (kJ/mol) |
| --- | --- |
| C[C@@H]1CC[C@H](S)[C@@H]1CO | 9.9 |
| C[C@@H]1CC[C@@H](S)[C@@H]1CO | 8.3 |
| C[C@@H]1CC[C@@H](S)[C@H]1CO | 1.9 |
| C[C@@H]1CC[C@H](S)[C@H]1CO | 0.0 |

**C13H19N3O3S2 (±1.3 kJ/mol)**

| isomer | relative enthalpy (kJ/mol) |
| --- | --- |
| CCC[C@@H]1C[C@H](C(C)=O)SC[C@@H]1NOC(=O)c1ncns1 | 2.5 |
| CCC[C@@H]1C[C@H](C(C)=O)SC[C@H]1NOC(=O)c1ncns1 | 2.2 |
| CCC[C@@H]1C[C@@H](C(C)=O)SC[C@@H]1NOC(=O)c1ncns1 | 1.2 |
| CCC[C@@H]1C[C@@H](C(C)=O)SC[C@H]1NOC(=O)c1ncns1 | 0.0 |